## Reaction enthalpies from bond strengths, calculated (gas phase, 298.15 K, bond dissociation enthalpies in kJ/mol, from a machine-learned potential, ±2 kJ/mol)

CSc1cccc(S(=O)(=O)NCBr)c1 + [H][H] (hydrogen) -> CS (methanethiol) + O=S(=O)(NCBr)c1ccccc1: ΔH -31.9 kJ/mol
  broken: S-C in CSc1cccc(S(=O)(=O)NCBr)c1 367.1, H-H in [H][H] (hydrogen) 435.4
  formed: S-H in CS (methanethiol) 360.3, C-H in O=S(=O)(NCBr)c1ccccc1 474.1